# Electron affinities of radicals (calculated, gas phase, 298.15 K, ±0.6 kcal/mol)

radical: anion, electron affinity (kcal/mol)
NC(=O)c1ccc2nc(C[O])[nH]c2c1: NC(=O)c1ccc2nc(C[O-])[nH]c2c1, 67.9
[NH]C(=O)c1ccc2nc(C3CC3)[nH]c2c1: [NH-]C(=O)c1ccc2nc(C3CC3)[nH]c2c1, 68.7
[NH]C(=O)c1ccc2nc[nH]c2c1: [NH-]C(=O)c1ccc2nc[nH]c2c1, 70.7
[NH]C(=O)c1ccc2nc(S)[nH]c2c1: [NH-]C(=O)c1ccc2nc(S)[nH]c2c1, 71.4
NC(=O)c1ccc2nc([S])[nH]c2c1: NC(=O)c1ccc2nc([S-])[nH]c2c1, 72.3
[NH]C(=O)c1ccc2nc(CO)[nH]c2c1: [NH-]C(=O)c1ccc2nc(CO)[nH]c2c1, 72.7
[NH]C(=O)c1ccc2nc(F)[nH]c2c1: [NH-]C(=O)c1ccc2nc(F)[nH]c2c1, 73.0
[NH]C(=O)c1ccc2nc(Cl)[nH]c2c1: [NH-]C(=O)c1ccc2nc(Cl)[nH]c2c1, 73.7
[NH]C(=O)c1nc2ccc(C3CC3)cc2[nH]1: [NH-]C(=O)c1nc2ccc(C3CC3)cc2[nH]1, 77.3
NC(=O)c1ccc2c(c1)[N]C(C1CC1)=N2: NC(=O)c1ccc2nc(C3CC3)[n-]c2c1, 77.8
NC(=O)C1=Nc2ccc(C3CC3)cc2[N]1: NC(=O)c1nc2ccc(C3CC3)cc2[n-]1, 78.7
NC(=O)c1ccc2c(c1)[N]C(S)=N2: NC(=O)c1ccc2nc(S)[n-]c2c1, 80.5
[NH]C(=O)c1ccc2nc([N+](=O)[O-])[nH]c2c1: [NH-]C(=O)c1ccc2nc([N+](=O)[O-])[nH]c2c1, 80.6
NC(=O)c1ccc2c(c1)[N]C=N2: NC(=O)c1ccc2nc[n-]c2c1, 81.6
[NH]C(=O)c1nc2ccc(Br)cc2[nH]1: [NH-]C(=O)c1nc2ccc(Br)cc2[nH]1, 82.1
[NH]C(=O)c1nc2ccc(C(=O)O)cc2[nH]1: [NH-]C(=O)c1nc2ccc(C(=O)O)cc2[nH]1, 83.5
[NH]C(=O)c1nc2ccc(C(F)(F)F)cc2[nH]1: [NH-]C(=O)c1nc2ccc(C(F)(F)F)cc2[nH]1, 84.3
[NH]C(=O)c1nc2ccc(C=O)cc2[nH]1: [NH-]C(=O)c1nc2ccc(C=O)cc2[nH]1, 84.5
NC(=O)c1ccc2c(c1)[N]C(F)=N2: NC(=O)c1ccc2nc(F)[n-]c2c1, 86.1
NC(=O)c1ccc2c(c1)[N]C(CO)=N2: NC(=O)c1ccc2nc(CO)[n-]c2c1, 86.1
NC(=O)c1nc2ccc(C([O])=O)cc2[nH]1: NC(=O)c1nc2ccc(C(=O)[O-])cc2[nH]1, 87.0
NC(=O)c1ccc2c(c1)[N]C(Cl)=N2: NC(=O)c1ccc2nc(Cl)[n-]c2c1, 87.4
NC(=O)C1=Nc2ccc(Br)cc2[N]1: NC(=O)c1nc2ccc(Br)cc2[n-]1, 89.5
NC(=O)C1=Nc2ccc(C(=O)O)cc2[N]1: NC(=O)c1nc2ccc(C(=O)O)cc2[n-]1, 91.1
NC(=O)C1=Nc2ccc(C(F)(F)F)cc2[N]1: NC(=O)c1nc2ccc(C(F)(F)F)cc2[n-]1, 92.8
NC(=O)C1=Nc2ccc(C=O)cc2[N]1: NC(=O)c1nc2ccc(C=O)cc2[n-]1, 93.2
NC(=O)c1ccc2c(c1)[N]C([N+](=O)[O-])=N2: NC(=O)c1ccc2nc([N+](=O)[O-])[n-]c2c1, 99.4